Conformers of Cc1ccc(C[C@@H](N)c2ccc(C#N)cc2)cc1, computed (gas phase, atoms numbered as in the SMILES, hydrogens last, from a machine-learned potential, ±0.4 kJ/mol)

conformer: shape | ΔE (kJ/mol)
1: C4-C5-C6-C7 82°; C5-C6-C7-N8 63°; C6-C7-N8-H27 -176°; C6-C7-C9-C10 95° | 0.00
2: C4-C5-C6-C7 -79°; C5-C6-C7-N8 178°; C6-C7-N8-H27 -175°; C6-C7-C9-C10 94° | 0.18
3: C4-C5-C6-C7 88°; C5-C6-C7-N8 -64°; C6-C7-N8-H27 177°; C6-C7-C9-C10 82° | 2.77
4: C4-C5-C6-C7 89°; C5-C6-C7-N8 -64°; C6-C7-N8-H27 58°; C6-C7-C9-C10 82° | 2.86
5: C4-C5-C6-C7 97°; C5-C6-C7-N8 174°; C6-C7-N8-H27 175°; C6-C7-C9-C10 -76° | 5.16